## Bond strengths, calculated (gas phase, 298.15 K, some bonds left out, ±0.02 eV)

### C#CC1CCC(Br)C(C)C1

bond: radicals formed, bond dissociation enthalpy (eV)
C-H: [C]#CC1CCC(Br)C(C)C1 + [H], 5.759
C-C: [C]#C + CC1C[CH]CCC1Br, 5.397
C-H: C#CC1CCC(Br)C([CH2])C1 + [H], 4.451
C-H: C#CC1[CH]CC(Br)C(C)C1 + [H], 4.353
C-H: C#CC1[CH]C(C)C(Br)CC1 + [H], 4.350
C-H: C#CC1CC[C](Br)C(C)C1 + [H], 4.265
C-H: C#CC1C[CH]C(Br)C(C)C1 + [H], 4.198
C-H: C#C[C]1CCC(Br)C(C)C1 + [H], 3.790
C-C: C#CC1C[CH]C(Br)CC1 + [CH3], 3.755
C-Br: C#CC1CC[CH]C(C)C1 + [Br], 3.135

### O=C1CCC1C1CO1

C-H: O=C1CCC1C1[CH]O1 + [H], 4.522
C-H: O=C1CCC1[C]1CO1 + [H], 4.408
C-H: O=C1C[CH]C1C1CO1 + [H], 4.406
C-H: O=C1[CH]CC1C1CO1 + [H], 4.056
C-C: O=C1[CH]CC1 + [CH]1CO1, 3.907
C-H: O=C1CC[C]1C1CO1 + [H], 3.901